## Tautomers, calculated (isolated molecules, 298.15 K, machine-learned potential, ±3 kJ/mol)

tautomer A: tautomer B; ΔH (A to B) (kJ/mol); ΔG (A to B) (kJ/mol)
O=C1NC(O)=NC1Oc1ccccc1: O=C1NC(=O)C(Oc2ccccc2)N1; -69; -69
Oc1nc(O)c(Oc2ccccc2)[nH]1: O=C1NC(=O)C(Oc2ccccc2)N1; -126; -125
O=C1N=C(O)C(Oc2ccccc2)N1: O=C1NC(=O)C(Oc2ccccc2)N1; -67; -68
O=c1[nH]c(O)c(Oc2ccccc2)[nH]1: O=C1NC(=O)C(Oc2ccccc2)N1; -105; -102
CCC=C(O)OCC(=O)O: CCCC(=O)OCC(=O)O; -110; -110
CCC=C(O)OC=C(O)O: CCCC(=O)OCC(=O)O; -213; -208
CCCC(=O)OC=C(O)O: CCCC(=O)OCC(=O)O; -104; -106
N=C(O)c1cnccc1[N+](=O)[O-]: NC(=O)c1cnccc1[N+](=O)[O-]; -48; -50
C=C(O)NC1CCCC(NC(C)=O)C1: CC(=O)NC1CCCC(NC(C)=O)C1; -109; -111
C=C(O)NC1CCCC(N=C(C)O)C1: CC(=O)NC1CCCC(NC(C)=O)C1; -159; -164
CC(O)=NC1CCCC(N=C(C)O)C1: CC(=O)NC1CCCC(NC(C)=O)C1; -123; -128
C=C(O)NC1CCCC(NC(=C)O)C1: CC(=O)NC1CCCC(NC(C)=O)C1; -218; -226